**Calculated electron affinities of radicals (gas phase, 298.15 K, from a machine-learned potential, ±2 kJ/mol)**

radical: anion; electron affinity (kJ/mol)
[CH2]C(=O)NCC=CP(C)(C)=O: [CH2-]C(=O)NCC=CP(C)(C)=O; 176.4
CC(=O)[N]CC=CP(C)(C)=O: CC(=O)[N-]CC=CP(C)(C)=O; 290.7
[CH2]C(=O)NCC=CS(C)(=O)=O: [CH2-]C(=O)NCC=CS(C)(=O)=O; 198.4
CC(=O)[N]CC=CS(C)(=O)=O: CC(=O)[N-]CC=CS(C)(=O)=O; 321.9
[CH2]S(=O)(=O)C=CCNC(C)=O: [CH2-]S(=O)(=O)C=CCNC(C)=O; 257.3
[CH2]C(=O)NCC=C[N+](=O)[O-]: [CH2-]C(=O)NCC=C[N+](=O)[O-]; 200.3
CC(=O)[N]CC=C[N+](=O)[O-]: CC(=O)[N-]CC=C[N+](=O)[O-]; 316.0
[CH2]C(=O)OC=CCBr: [CH2-]C(=O)OC=CCBr; 236.2
[CH2]C(=O)OC=CCC#N: [CH2-]C(=O)OC=CCC#N; 243.6
CC(=O)OC=C[CH]C#N: CC(=O)OC=C[CH-]C#N; 174.9
[CH2]C(=O)OC=CCC(C)(C)C: [CH2-]C(=O)OC=CCC(C)(C)C; 209.5
[CH2]C(=O)OC=CCC1CC1: [CH2-]C(=O)OC=CCC1CC1; 207.1
[CH2]C(=O)OC=CCCC#N: [CH2-]C(=O)OC=CCCC#N; 238.8
CC(=O)OC=CC[CH]C#N: CC(=O)OC=CC[CH-]C#N; 158.3